Reaction thermochemistry (calculated, gas phase, 298.15 K, ±3 kJ/mol)

reaction	type	heat of reaction (kJ/mol)	Gibbs energy of reaction (kJ/mol)
C=Cc1ccncc1 + O (water) → CC(O)c1ccncc1	reverse of the loss of water	-41	6
CNC(=O)c1nnn[nH]1 + O (water) → O=C(O)c1nnn[nH]1 + CN (methylamine)	reverse of the condensation of the acid with methylamine	56	55
C#C (acetylene) + CCC1CCCC1=O → C#CCC1CCCC1=O + C (methane)	reverse of the exchange of groups with methane	-30	-31
NN1C=CNC(Br)C1 → NN1C=CNC=C1 + Br (hydrogen bromide)	reverse of the addition of hydrogen bromide to the C=C bond	71	25
CCC(=O)C(O)S + NC=O (formamide) → NC(=O)CC(=O)C(O)S + C (methane)	reverse of the exchange of groups with methane	-28	-18
NNc1cc(N)ccc1[N+](=O)[O-] + O (water) → NNc1cccc(N)c1 + O[N+](=O)[O-] (nitric acid)	reverse of the nitration of the aromatic ring with nitric acid	143	137
C#CC1COC(Cl)O1 + Cl (hydrogen chloride) → C#CC1COCO1 + ClCl (chlorine)	reverse of the chlorination of a saturated carbon	148	145
ClC12CCNCC1CCN2 + Cl (hydrogen chloride) → C1CC2NCCC2CN1 + ClCl (chlorine)	reverse of the chlorination of a saturated carbon	156	151